Calculated geometry of N#CC/C=C(\O)COc1ccccc1, C11H11NO2 (isolated molecules, Å, at the energy minimum)

Rotational constants (GHz): 1.123, 0.391, 0.314

25
N#CC/C=C(\O)COc1ccccc1 C11H11NO2
N -0.14 4.65 0.66
C 0.04 3.79 1.42
C 0.23 2.70 2.37
C -0.57 1.49 1.98
C -0.03 0.29 1.81
O 1.30 0.07 1.99
C -0.82 -0.95 1.48
O -0.08 -1.83 0.65
C -0.00 -1.53 -0.69
C 0.60 -2.51 -1.48
C 0.73 -2.31 -2.84
C 0.27 -1.14 -3.43
C -0.33 -0.17 -2.64
C -0.47 -0.35 -1.26
H -0.05 3.06 3.36
H 1.29 2.45 2.41
H -1.63 1.61 1.83
H 1.51 -0.80 1.62
H -1.78 -0.68 1.03
H -1.00 -1.52 2.39
H 0.95 -3.42 -1.00
H 1.20 -3.08 -3.45
H 0.37 -0.99 -4.49
H -0.69 0.75 -3.08
H -0.91 0.43 -0.66